Computed enthalpies of isomers (isolated molecules, 298.15 K, ±1.2 kJ/mol)

C6H10F3NO2:

isomer	enthalpy above the lowest of these (kJ/mol)
COC/C(=N\CC(F)(F)F)OC	0.0
COC/C(=N/CC(F)(F)F)OC	11.1

C12H13F2N3OS:

isomer	enthalpy above the lowest of these (kJ/mol)
CC(=O)c1n[nH]nc1SCC#C[C@H]1CC[C@H]1C(F)F	0.0
CC(=O)c1n[nH]nc1SCC#C[C@H]1CC[C@@H]1C(F)F	0.3

C8H15N2O2P:

isomer	enthalpy above the lowest of these (kJ/mol)
C[P@](CN)[C@](C)(O)Cc1ncco1	0.0
C[P@](CN)[C@@](C)(O)Cc1ncco1	6.4

C13H19FN2O4:

isomer	enthalpy above the lowest of these (kJ/mol)
O=[N+]([O-])CN[C@]1(F)[C@H]([C@@H](O)C2CCCCC2)[C@H]1C#CO	0.0
O=[N+]([O-])CN[C@]1(F)[C@H]([C@H](O)C2CCCCC2)[C@@H]1C#CO	0.6
O=[N+]([O-])CN[C@]1(F)[C@@H]([C@H](O)C2CCCCC2)[C@H]1C#CO	2.6
O=[N+]([O-])CN[C@]1(F)[C@H]([C@H](O)C2CCCCC2)[C@H]1C#CO	2.7

C15H21BFN3O3:

isomer	enthalpy above the lowest of these (kJ/mol)
O=C(Nc1ccncc1)[C@H]1CC[C@H](B(O)O)[C@H]2NCC[C@H](F)[C@@H]21	0.0
O=C(Nc1ccncc1)[C@H]1CC[C@H](B(O)O)[C@H]2NCC[C@@H](F)[C@@H]21	9.2
O=C(Nc1ccncc1)[C@H]1CC[C@H](B(O)O)[C@H]2NCC[C@H](F)[C@H]21	23.9
O=C(Nc1ccncc1)[C@H]1CC[C@H](B(O)O)[C@@H]2NCC[C@H](F)[C@H]21	63.2

C13H14F3NO:

isomer	enthalpy above the lowest of these (kJ/mol)
C=C(CO/C=C\CN)c1ccc(C(F)(F)F)cc1	0.0
C=C(CO/C=C/CN)c1ccc(C(F)(F)F)cc1	4.3

C8H10O3:

isomer	enthalpy above the lowest of these (kJ/mol)
CC(=O)/C=C/C(=O)CC(C)=O	0.0
CC(=O)/C=C\C(=O)CC(C)=O	12.4

C15H20N2O:

isomer	enthalpy above the lowest of these (kJ/mol)
C(=C/[C@H]1C[C@@H]2CCCCN[C@@H]2O1)/c1ccccn1	0.0
C(=C\[C@H]1C[C@H]2CCCCN[C@H]2O1)/c1ccccn1	1.5
C(=C/[C@H]1C[C@H]2CCCCN[C@H]2O1)/c1ccccn1	6.6
C(=C/[C@H]1C[C@H]2CCCCN[C@@H]2O1)/c1ccccn1	8.7